Relaxed molecules: calculated positions (Å); atoms in the order of the SMILES, hydrogens last

atom x y z
C1 -0.780 -1.309 -3.730
O2 -0.111 -0.511 -2.741
C3 0.179 -1.165 -1.614
O4 -0.066 -2.326 -1.414
C5 0.849 -0.263 -0.600
C6 2.070 -0.976 -0.028
O7 3.133 -0.427 0.105
C8 -0.112 -0.003 0.528
C9 -0.386 1.217 0.981
S10 -1.567 1.399 2.297
C11 -0.409 2.118 3.472
O12 -1.889 0.040 2.784
H13 -0.948 -0.646 -4.569
H14 -1.722 -1.678 -3.334
H15 -0.156 -2.150 -4.017
H16 1.174 0.667 -1.060
H17 1.904 -2.021 0.273
H18 -0.584 -0.856 1.003
H19 0.018 2.129 0.560
H20 0.390 1.402 3.646
H21 -0.967 2.303 4.387
H22 -0.022 3.054 3.073

Bonds of each atom but hydrogen, with their lengths:
C1: O2 1.436, H13 1.082, H14 1.086, H15 1.086
O2: C1 1.436, C3 1.335
C3: O2 1.335, O4 1.203, C5 1.514
O4: C3 1.203
C5: C3 1.514, C6 1.525, C8 1.504, H16 1.087
C6: C5 1.525, O7 1.204, H17 1.100
O7: C6 1.204
C8: C5 1.504, C9 1.330, H18 1.084
C9: C8 1.330, S10 1.778, H19 1.083
S10: C9 1.778, C11 1.800, O12 1.479
C11: S10 1.800, H20 1.087, H21 1.088, H22 1.089
O12: S10 1.479

Double bonds: C3=O4, C6=O7, C8=C9, S10=O12

SMILES: COC(=O)[C@H](C=O)/C=C/[S@](C)=O

---

atom x y z
C1 -0.184 2.548 2.198
O2 0.547 1.669 1.360
C3 -0.233 0.767 0.585
N4 -1.127 1.376 -0.360
C5 -1.061 -0.037 1.528
N6 -1.682 -0.617 2.312
C7 0.807 -0.097 -0.129
C8 0.315 -1.015 -1.246
C9 1.523 -1.714 -1.862
C10 -0.708 -2.044 -0.780
H11 -0.812 3.227 1.620
H12 -0.801 1.998 2.911
H13 0.555 3.131 2.739
H14 -0.603 1.961 -0.999
H15 -1.839 1.934 0.090
H16 1.333 -0.676 0.632
H17 1.530 0.613 -0.537
H18 -0.154 -0.395 -2.013
H19 2.264 -0.996 -2.213
H20 1.223 -2.332 -2.707
H21 2.005 -2.362 -1.128
H22 -0.937 -2.735 -1.591
H23 -0.322 -2.625 0.059
H24 -1.640 -1.578 -0.466

Bonds of each atom but hydrogen, with their lengths:
C1: O2 1.417, H11 1.091, H12 1.092, H13 1.086
O2: C1 1.417, C3 1.422
C3: O2 1.422, N4 1.436, C5 1.490, C7 1.529
N4: C3 1.436, H14 1.012, H15 1.010
C5: C3 1.490, N6 1.156
N6: C5 1.156
C7: C3 1.529, C8 1.527, H16 1.091, H17 1.092
C8: C7 1.527, C9 1.526, C10 1.524, H18 1.092
C9: C8 1.526, H19 1.090, H20 1.089, H21 1.091
C10: C8 1.524, H22 1.090, H23 1.091, H24 1.088

Triple bond: C5#N6

SMILES: CO[C@](N)(C#N)CC(C)C

---

atom x y z
C1 1.136 2.945 -0.223
C2 1.840 1.829 -0.396
C3 1.417 0.449 0.037
N4 1.383 -0.393 -1.147
C5 1.270 -1.749 -0.998
C6 0.796 -2.658 -1.867
C7 0.224 -2.354 -3.198
F8 -0.290 -1.105 -3.274
F9 1.120 -2.444 -4.194
F10 -0.769 -3.197 -3.504
C11 0.130 0.443 0.839
C12 0.172 0.764 2.197
C13 -0.986 0.796 2.956
C14 -2.211 0.500 2.354
C15 -3.414 0.523 3.135
N16 -4.385 0.545 3.767
C17 -2.265 0.173 1.000
C18 -1.096 0.145 0.250
H19 1.509 3.892 -0.582
H20 0.179 2.944 0.282
H21 2.793 1.861 -0.911
H22 2.206 0.047 0.682
H23 0.925 0.012 -1.946
H24 1.654 -2.114 -0.052
H25 0.852 -3.704 -1.621
H26 1.122 0.995 2.661
H27 -0.951 1.043 4.006
H28 -3.215 -0.062 0.544
H29 -1.145 -0.124 -0.797

Bonds of each atom but hydrogen, with their lengths:
C1: C2 1.331, H19 1.079, H20 1.082
C2: C1 1.331, C3 1.507, H21 1.084
C3: C2 1.507, N4 1.453, C11 1.516, H22 1.096
N4: C3 1.453, C5 1.369, H23 1.006
C5: N4 1.369, C6 1.344, H24 1.084
C6: C5 1.344, C7 1.480, H25 1.076
C7: C6 1.480, F8 1.353, F9 1.343, F10 1.338
F8: C7 1.353
F9: C7 1.343
F10: C7 1.338
C11: C3 1.516, C12 1.396, C18 1.392
C12: C11 1.396, C13 1.385, H26 1.082
C13: C12 1.385, C14 1.397, H27 1.079
C14: C13 1.397, C15 1.434, C17 1.394
C15: C14 1.434, N16 1.159
N16: C15 1.159
C17: C14 1.394, C18 1.389, H28 1.080
C18: C11 1.392, C17 1.389, H29 1.082

Double bonds: C1=C2, C5=C6
Triple bond: C15#N16
Aromatic bonds: C11:C12, C11:C18, C12:C13, C13:C14, C14:C17, C17:C18

SMILES: C=C[C@H](N/C=C\C(F)(F)F)c1ccc(C#N)cc1

---

atom x y z
C1 1.872 -1.781 2.651
C2 0.556 -1.811 2.465
C3 -0.125 -0.927 1.485
Cl4 -1.126 0.300 2.411
O5 -0.931 -1.694 0.672
C6 -1.572 -0.980 -0.389
C7 -0.599 -0.389 -1.353
C8 -0.498 0.925 -1.501
O9 0.387 1.448 -2.425
C10 0.506 2.793 -2.421
F11 -0.654 3.400 -2.670
F12 0.943 3.252 -1.248
F13 1.369 3.125 -3.357
H14 2.351 -2.428 3.369
H15 2.502 -1.102 2.092
H16 -0.088 -2.482 3.018
H17 0.575 -0.313 0.922
H18 -2.197 -1.726 -0.872
H19 -2.215 -0.205 0.034
H20 0.033 -1.049 -1.933
H21 -1.087 1.642 -0.945

Bonds of each atom but hydrogen, with their lengths:
C1: C2 1.329, H14 1.079, H15 1.082
C2: C1 1.329, C3 1.485, H16 1.082
C3: C2 1.485, Cl4 1.834, O5 1.378, H17 1.088
Cl4: C3 1.834
O5: C3 1.378, C6 1.431
C6: O5 1.431, C7 1.492, H18 1.086, H19 1.092
C7: C6 1.492, C8 1.326, H20 1.082
C8: C7 1.326, O9 1.382, H21 1.082
O9: C8 1.382, C10 1.350
C10: O9 1.350, F11 1.333, F12 1.333, F13 1.316
F11: C10 1.333
F12: C10 1.333
F13: C10 1.316

Double bonds: C1=C2, C7=C8

SMILES: C=C[C@H](Cl)OC/C=C/OC(F)(F)F

---

atom x y z
C1 -0.903 -1.909 0.192
C2 -0.903 -0.537 -0.436
C3 0.020 0.404 -0.176
C4 1.205 0.342 0.739
C5 2.490 0.560 -0.058
C6 1.069 1.404 1.830
B7 -2.046 -0.192 -1.443
O8 -2.093 1.038 -2.031
O9 -3.034 -1.082 -1.776
H10 -0.824 -2.686 -0.571
H11 -1.833 -2.087 0.739
H12 -0.085 -2.059 0.892
H13 -0.090 1.355 -0.694
H14 1.258 -0.636 1.218
H15 3.361 0.533 0.597
H16 2.612 -0.203 -0.826
H17 2.470 1.533 -0.552
H18 0.183 1.234 2.439
H19 0.987 2.397 1.385
H20 1.943 1.401 2.483
H21 -2.845 1.113 -2.622
H22 -2.944 -1.926 -1.332

Bonds of each atom but hydrogen, with their lengths:
C1: C2 1.509, H10 1.092, H11 1.094, H12 1.087
C2: C1 1.509, C3 1.344, B7 1.562
C3: C2 1.344, C4 1.498, H13 1.088
C4: C3 1.498, C5 1.528, C6 1.529, H14 1.090
C5: C4 1.528, H15 1.090, H16 1.089, H17 1.091
C6: C4 1.529, H18 1.088, H19 1.091, H20 1.091
B7: C2 1.562, O8 1.364, O9 1.371
O8: B7 1.364, H21 0.959
O9: B7 1.371, H22 0.958

Double bond: C2=C3

SMILES: C/C(=C\C(C)C)B(O)O

---

atom x y z
C1 -0.129 2.152 1.293
S2 1.501 1.629 0.735
C3 1.178 1.405 -1.013
C4 2.419 1.069 -1.862
C5 1.520 0.168 -2.735
C6 0.473 0.136 -1.592
C7 0.562 -1.129 -0.747
C8 -0.465 -1.204 0.354
C9 -0.084 -1.331 1.689
C10 -1.036 -1.376 2.702
C11 -2.389 -1.300 2.394
C12 -2.783 -1.189 1.065
C13 -1.828 -1.144 0.057
H14 -0.047 2.370 2.356
H15 -0.438 3.055 0.769
H16 -0.863 1.361 1.151
H17 0.687 2.301 -1.392
H18 2.930 1.904 -2.334
H19 3.141 0.487 -1.290
H20 1.149 0.693 -3.612
H21 1.928 -0.795 -3.039
H22 -0.558 0.303 -1.900
H23 1.561 -1.217 -0.316
H24 0.429 -1.983 -1.418
H25 0.969 -1.369 1.936
H26 -0.719 -1.467 3.732
H27 -3.130 -1.330 3.181
H28 -3.834 -1.138 0.814
H29 -2.147 -1.062 -0.975

Bonds of each atom but hydrogen, with their lengths:
C1: S2 1.800, H14 1.088, H15 1.089, H16 1.088
S2: C1 1.800, C3 1.792
C3: S2 1.792, C4 1.541, C6 1.563, H17 1.090
C4: C3 1.541, C5 1.543, H18 1.087, H19 1.090
C5: C4 1.543, C6 1.550, H20 1.087, H21 1.089
C6: C3 1.563, C5 1.550, C7 1.524, H22 1.089
C7: C6 1.524, C8 1.507, H23 1.092, H24 1.094
C8: C7 1.507, C9 1.394, C13 1.396
C9: C8 1.394, C10 1.391, H25 1.082
C10: C9 1.391, C11 1.390, H26 1.082
C11: C10 1.390, C12 1.391, H27 1.081
C12: C11 1.391, C13 1.389, H28 1.082
C13: C8 1.396, C12 1.389, H29 1.083

Aromatic bonds: C8:C9, C8:C13, C9:C10, C10:C11, C11:C12, C12:C13

SMILES: CS[C@H]1CC[C@H]1Cc1ccccc1

---

atom x y z
C1 1.205 3.062 -0.760
O2 0.104 2.279 -0.309
C3 0.286 0.964 -0.043
C4 1.621 0.334 -0.327
C5 1.650 -1.134 -0.007
C6 1.150 -2.111 -1.027
C7 2.624 -2.016 -0.734
N8 -0.673 0.283 0.428
C9 -1.961 0.921 0.664
C10 -2.833 -0.001 1.510
C11 -3.100 -1.373 0.912
O12 -4.183 -1.896 0.946
O13 -2.042 -1.993 0.373
H14 1.994 3.105 -0.011
H15 0.805 4.058 -0.918
H16 1.606 2.684 -1.700
H17 2.394 0.866 0.232
H18 1.857 0.479 -1.385
H19 1.453 -1.379 1.027
H20 0.611 -2.979 -0.680
H21 0.799 -1.707 -1.966
H22 3.083 -2.821 -0.183
H23 3.257 -1.559 -1.480
H24 -1.840 1.881 1.171
H25 -2.443 1.127 -0.295
H26 -2.342 -0.161 2.473
H27 -3.800 0.457 1.700
H28 -1.280 -1.369 0.384

Bonds of each atom but hydrogen, with their lengths:
C1: O2 1.424, H14 1.089, H15 1.085, H16 1.090
O2: C1 1.424, C3 1.354
C3: O2 1.354, C4 1.503, N8 1.267
C4: C3 1.503, C5 1.503, H17 1.092, H18 1.094
C5: C4 1.503, C6 1.498, C7 1.502, H19 1.081
C6: C5 1.498, C7 1.506, H20 1.079, H21 1.081
C7: C5 1.502, C6 1.506, H22 1.078, H23 1.080
N8: C3 1.267, C9 1.457
C9: N8 1.457, C10 1.525, H24 1.092, H25 1.093
C10: C9 1.525, C11 1.520, H26 1.093, H27 1.087
C11: C10 1.520, O12 1.203, O13 1.340
O12: C11 1.203
O13: C11 1.340, H28 0.985

Double bonds: C3=N8, C11=O12

SMILES: CO/C(CC1CC1)=N\CCC(=O)O

---

atom x y z
N1 -1.009 3.078 2.904
C2 -0.602 2.156 2.337
C3 -0.078 1.001 1.603
C4 0.631 1.427 0.348
C5 0.414 0.932 -0.869
C6 -0.598 -0.132 -1.211
C7 -0.083 -1.496 -0.837
O8 0.135 -1.894 0.281
O9 0.125 -2.252 -1.926
O10 0.633 -3.544 -1.555
H11 -0.892 0.311 1.398
H12 0.616 0.470 2.256
H13 1.388 2.191 0.470
H14 1.019 1.296 -1.688
H15 -1.524 0.015 -0.658
H16 -0.829 -0.113 -2.273
H17 0.658 -3.447 -0.579

Bonds of each atom but hydrogen, with their lengths:
N1: C2 1.156
C2: N1 1.156, C3 1.465
C3: C2 1.465, C4 1.503, H11 1.087, H12 1.091
C4: C3 1.503, C5 1.332, H13 1.082
C5: C4 1.332, C6 1.508, H14 1.081
C6: C5 1.508, C7 1.505, H15 1.089, H16 1.087
C7: C6 1.505, O8 1.207, O9 1.342
O8: C7 1.207
O9: C7 1.342, O10 1.437
O10: O9 1.437, H17 0.981

Double bonds: C4=C5, C7=O8
Triple bond: N1#C2

SMILES: N#CC/C=C\CC(=O)OO